Reaction enthalpies from bond strengths (calculated, isolated molecules, 298.15 K, bond dissociation enthalpies in kJ/mol, ±2 kJ/mol)

FC(F)(F)c1nc2ccccc2s1 + CCl (chloromethane) → C (methane) + FC(F)(F)c1nc2cccc(Cl)c2s1; broken H-C in FC(F)(F)c1nc2ccccc2s1 475.8, C-Cl in CCl (chloromethane) 349.7; formed H-C in C (methane) 438.0, C-Cl in FC(F)(F)c1nc2cccc(Cl)c2s1 404.4; ΔH 825.5 - 842.4 = -16.9 kJ/mol

C=CCC(O)CC(N)=O + C (methane) → C=CCC(O)CC(=O)NC + [H][H] (hydrogen); broken N-H in C=CCC(O)CC(N)=O 475.2, C-H in C (methane) 438.0; formed N-C in C=CCC(O)CC(=O)NC 402.7, H-H in [H][H] (hydrogen) 435.4; ΔH 913.2 - 838.1 = 75.1 kJ/mol

CS(=O)(=O)c1ccc(Cc2ccccc2)nc1 + ClCl (chlorine) → CS(=O)(=O)c1ccc(Cc2ccc(Cl)cc2)nc1 + Cl (hydrogen chloride); broken C-H in CS(=O)(=O)c1ccc(Cc2ccccc2)nc1 472.6, Cl-Cl in ClCl (chlorine) 242.0; formed C-Cl in CS(=O)(=O)c1ccc(Cc2ccc(Cl)cc2)nc1 405.9, H-Cl in Cl (hydrogen chloride) 431.1; ΔH 714.6 - 837.0 = -122.4 kJ/mol

CP(C)c1ncccc1C(F)(F)F + O (water) → OC(F)(F)F + CP(C)c1ccccn1 (2-dimethylphosphinopyridine); broken C-C in CP(C)c1ncccc1C(F)(F)F 449.3, O-H in O (water) 496.4; formed C-O in OC(F)(F)F 479.6, C-H in CP(C)c1ccccn1 (2-dimethylphosphinopyridine) 473.8; ΔH 945.7 - 953.4 = -7.7 kJ/mol